Reaction thermochemistry, computed (gas phase, 298.15 K, from a machine-learned potential, ±4 kJ/mol)

reaction	type	heat of reaction (kJ/mol)	ΔG (kJ/mol)
C#Cc1ncc(C=C)c(N(C)S(=O)(=O)c2ccccc2C(F)F)n1 + BrBr = C#Cc1ncc(C(Br)CBr)c(N(C)S(=O)(=O)c2ccccc2C(F)F)n1	addition of bromine to the C=C bond	-88.9	-41.0
C#Cc1ncc(C=C)c(N(C)S(=O)(=O)c2ccccc2C(F)F)n1 + ClCl = C#Cc1ncc(C=C)c(N(CCl)S(=O)(=O)c2ccccc2C(F)F)n1 + Cl	chlorination of a saturated carbon	-113.6	-111.1
C#Cc1ncc(C=C)c(N(C)S(=O)(=O)c2ccccc2C(F)F)n1 + O[N+](=O)[O-] = C#Cc1ncc(C=C)c(N(C)S(=O)(=O)c2ccc([N+](=O)[O-])cc2C(F)F)n1 + O	nitration of the aromatic ring with nitric acid	-115.0	-108.1
C#Cc1ncc(C=C)c(N(C)S(=O)(=O)c2ccccc2C(F)F)n1 + O = C#Cc1ncc(CCO)c(N(C)S(=O)(=O)c2ccccc2C(F)F)n1	addition of water to the C=C bond	-31.7	14.3
O=[N+]([O-])CCCCC[N+](=O)[O-] + C = CCCC[N+](=O)[O-] + CC[N+](=O)[O-]	exchange of groups with methane	10.6	-1.8
O=[N+]([O-])CCCCC[N+](=O)[O-] + ClCl = O=[N+]([O-])CCCC(Cl)C[N+](=O)[O-] + Cl	chlorination of a saturated carbon	-117.2	-113.6
O=[N+]([O-])CCCCC[N+](=O)[O-] + C = CCCCC[N+](=O)[O-] + C[N+](=O)[O-]	exchange of groups with methane	19.0	4.7
O=[N+]([O-])CCCCC[N+](=O)[O-] + ClCl = O=[N+]([O-])CCC(Cl)CC[N+](=O)[O-] + Cl	chlorination of a saturated carbon	-126.8	-122.6